**Computed deprotonation enthalpies (gas phase, 298.15 K, ±0.02 eV)**

**CC=Cc1cccc(S)c1**

| ion formed | atom | deprotonation enthalpy (eV) |
| --- | --- | --- |
| CC=Cc1cccc([S-])c1 | S | 14.690 |

**NNC1CCCCO1**

| ion formed | atom | deprotonation enthalpy (eV) |
| --- | --- | --- |
| N[N-]C1CCCCO1 | N | 16.669 |
| [NH-]NC1CCCCO1 | N | 17.156 |

**CC(=O)CC(=O)Nc1cccc(C=O)c1**

| ion formed | atom | deprotonation enthalpy (eV) |
| --- | --- | --- |
| CC(=O)[CH-]C(=O)Nc1cccc(C=O)c1 | C | 14.269 |
| CC(=O)CC(=O)[N-]c1cccc(C=O)c1 | N | 14.560 |
| [CH2-]C(=O)CC(=O)Nc1cccc(C=O)c1 | C | 14.796 |

**N#Cc1ccnc(S)c1**

| ion formed | atom | deprotonation enthalpy (eV) |
| --- | --- | --- |
| N#Cc1ccnc([S-])c1 | S | 14.232 |

**Oc1nc(-c2ccccc2)cs1**

| ion formed | atom | deprotonation enthalpy (eV) |
| --- | --- | --- |
| [O-]c1nc(-c2ccccc2)cs1 | O | 14.235 |

**NC(=O)C(N)C(=O)NCCc1ccccc1**

| ion formed | atom | deprotonation enthalpy (eV) |
| --- | --- | --- |
| NC(=O)C(N)C(=O)[N-]CCc1ccccc1 | N | 15.025 |
| NC(=O)[C-](N)C(=O)NCCc1ccccc1 | C | 15.130 |
| [NH-]C(=O)C(N)C(=O)NCCc1ccccc1 | N | 15.329 |